## Acidities, computed (gas phase, 298.15 K, machine-learned potential, ±0.5 kcal/mol)

### Sc1ccc(Cl)[nH]1

ion formed: atom, deprotonation enthalpy (kcal/mol)
[S-]c1ccc(Cl)[nH]1: S, 335.6
Sc1ccc(Cl)[n-]1: N, 340.3

### Sc1ccc(S)[nH]1

[S-]c1ccc(S)[nH]1: S, 334.9
Sc1ccc(S)[n-]1: N, 344.1

### c1ccc(-c2ccc(-c3ccccc3)[nH]2)cc1

c1ccc(-c2ccc(-c3ccccc3)[n-]2)cc1: N, 340.9

### Brc1cc(-c2ccccc2)[nH]n1

Brc1cc(-c2ccccc2)[n-]n1: N, 337.1